Enthalpies of homolysis (computed, isolated molecules, 298.15 K, ±1.9 kJ/mol)

CONC(=O)O:

| bond | radicals formed | enthalpy of homolysis (kJ/mol) |
| --- | --- | --- |
| C-O | methyl radical, [CH3] + [O]NC(=O)O | 233 |
| N-O | methoxy radical, C[O] + [NH]C(=O)O | 252 |
| C-N | CO[NH] + O=[C]O | 329 |
| C-O | CON[C]=O + hydroxyl radical, [OH] | 448 |
| C-H | [CH2]ONC(=O)O + hydrogen atom, [H] | 415 |
| N-H | CO[N]C(=O)O + hydrogen atom, [H] | 366 |
| O-H | CONC([O])=O + hydrogen atom, [H] | 462 |

O=C(O)CC(=O)NCO:

| bond | radicals formed | enthalpy of homolysis (kJ/mol) |
| --- | --- | --- |
| C-O | O=[C]CC(=O)NCO + hydroxyl radical, [OH] | 462 |
| C-C | O=[C]O + [CH2]C(=O)NCO | 373 |
| C-C | [CH2]C(=O)O + O=[C]NCO | 357 |
| C-N | O=[C]CC(=O)O + [NH]CO | 423 |
| C-N | [NH]C(=O)CC(=O)O + [CH2]O | 420 |
| C-O | [CH2]NC(=O)CC(=O)O + hydroxyl radical, [OH] | 391 |
| O-H | [O]C(=O)CC(=O)NCO + hydrogen atom, [H] | 468 |
| C-H | O=C(O)[CH]C(=O)NCO + hydrogen atom, [H] | 389 |
| N-H | O=C(O)CC(=O)[N]CO + hydrogen atom, [H] | 466 |
| C-H | O=C(O)CC(=O)N[CH]O + hydrogen atom, [H] | 386 |
| O-H | [O]CNC(=O)CC(=O)O + hydrogen atom, [H] | 451 |

CCCPBr:

| bond | radicals formed | enthalpy of homolysis (kJ/mol) |
| --- | --- | --- |
| C-C | methyl radical, [CH3] + [CH2]CPBr | 368 |
| C-C | ethyl radical, [CH2]C + [CH2]PBr | 357 |
| C-P | [CH2]CC + [PH]Br | 294 |
| Br-P | CCC[PH] + bromine atom, [Br] | 289 |
| C-H | [CH2]CCPBr + hydrogen atom, [H] | 425 |
| C-H | C[CH]CPBr + hydrogen atom, [H] | 406 |
| C-H | CC[CH]PBr + hydrogen atom, [H] | 398 |
| P-H | CCC[P]Br + hydrogen atom, [H] | 322 |

C=CC1CCCC(S)O1:

| bond | radicals formed | enthalpy of homolysis (kJ/mol) |
| --- | --- | --- |
| C-C | vinyl radical, [CH]=C + SC1CCC[CH]O1 | 411 |
| C-S | C=CC1CCC[CH]O1 + sulfanyl radical, [SH] | 302 |
| C-H | [CH]=CC1CCCC(S)O1 + hydrogen atom, [H] | 467 |
| C-H | C=[C]C1CCCC(S)O1 + hydrogen atom, [H] | 459 |
| C-H | C=C[C]1CCCC(S)O1 + hydrogen atom, [H] | 344 |
| C-H | C=CC1[CH]CCC(S)O1 + hydrogen atom, [H] | 423 |
| C-H | C=CC1C[CH]CC(S)O1 + hydrogen atom, [H] | 414 |
| C-H | C=CC1CC[CH]C(S)O1 + hydrogen atom, [H] | 414 |
| C-H | C=CC1CCC[C](S)O1 + hydrogen atom, [H] | 386 |
| S-H | C=CC1CCCC([S])O1 + hydrogen atom, [H] | 364 |

CC(C)CSCCN:

| bond | radicals formed | enthalpy of homolysis (kJ/mol) |
| --- | --- | --- |
| C-C | methyl radical, [CH3] + C[CH]CSCCN | 366 |
| C-C | isopropyl radical, C[CH]C + [CH2]SCCN | 337 |
| C-S | [CH2]C(C)C + NCC[S] | 308 |
| C-S | CC(C)C[S] + [CH2]CN | 310 |
| C-C | [CH2]SCC(C)C + [CH2]N | 314 |
| C-N | [CH2]CSCC(C)C + amino radical, [NH2] | 357 |
| C-H | [CH2]C(C)CSCCN + hydrogen atom, [H] | 428 |
| C-H | C[C](C)CSCCN + hydrogen atom, [H] | 398 |
| C-H | CC(C)[CH]SCCN + hydrogen atom, [H] | 388 |
| C-H | CC(C)CS[CH]CN + hydrogen atom, [H] | 391 |
| C-H | CC(C)CSC[CH]N + hydrogen atom, [H] | 376 |
| N-H | CC(C)CSCC[NH] + hydrogen atom, [H] | 420 |

FC(F)(F)OC=CBr:

| bond | radicals formed | enthalpy of homolysis (kJ/mol) |
| --- | --- | --- |
| C-F | fluorine atom, [F] + F[C](F)OC=CBr | 535 |
| C-O | F[C](F)F + [O]C=CBr | 317 |
| C-O | [O]C(F)(F)F + [CH]=CBr | 445 |
| C-Br | [CH]=COC(F)(F)F + bromine atom, [Br] | 340 |
| C-H | FC(F)(F)O[C]=CBr + hydrogen atom, [H] | 467 |
| C-H | FC(F)(F)OC=[C]Br + hydrogen atom, [H] | 468 |

COCN(C)C(C)=O:

| bond | radicals formed | enthalpy of homolysis (kJ/mol) |
| --- | --- | --- |
| C-O | methyl radical, [CH3] + CC(=O)N(C)C[O] | 352 |
| C-O | methoxy radical, C[O] + [CH2]N(C)C(C)=O | 339 |
| C-N | [CH2]OC + C[N]C(C)=O | 377 |
| C-N | COC[N]C(C)=O + methyl radical, [CH3] | 377 |
| C-N | C[N]COC + acetyl radical, C[C]=O | 383 |
| C-C | COCN(C)[C]=O + methyl radical, [CH3] | 359 |
| C-H | [CH2]OCN(C)C(C)=O + hydrogen atom, [H] | 403 |
| C-H | CO[CH]N(C)C(C)=O + hydrogen atom, [H] | 397 |
| C-H | [CH2]N(COC)C(C)=O + hydrogen atom, [H] | 389 |
| C-H | [CH2]C(=O)N(C)COC + hydrogen atom, [H] | 413 |

NCCC(=NO)C1CC1:

| bond | radicals formed | enthalpy of homolysis (kJ/mol) |
| --- | --- | --- |
| C-N | amino radical, [NH2] + [CH2]CC(=NO)C1CC1 | 362 |
| C-C | [CH2]N + [CH2]C(=NO)C1CC1 | 294 |
| C-C | [CH2]CN + ON=[C]C1CC1 | 403 |
| N-O | [N]=C(CCN)C1CC1 + hydroxyl radical, [OH] | 258 |
| C-C | NCC[C]=NO + [CH]1CC1 | 438 |
| N-H | [NH]CCC(=NO)C1CC1 + hydrogen atom, [H] | 421 |
| C-H | N[CH]CC(=NO)C1CC1 + hydrogen atom, [H] | 381 |
| C-H | NC[CH]C(=NO)C1CC1 + hydrogen atom, [H] | 373 |
| O-H | NCCC(=N[O])C1CC1 + hydrogen atom, [H] | 354 |
| C-H | NCCC(=NO)[C]1CC1 + hydrogen atom, [H] | 407 |
| C-H | NCCC(=NO)C1[CH]C1 + hydrogen atom, [H] | 455 |